# Calculated enthalpies of isomers (gas phase, 298.15 K)

## C9H15NO2S (±0.02 eV)

isomer: relative enthalpy (eV)
CS(=O)(=O)C1(C#N)CCCCCC1: 0.000
C1N[C@@H]2OCC[C@@H]3SCC[C@H]3[C@@H]2O1: 0.097
O=[N+]([O-])[C@@H]1C[C@@H]2CCSCCC[C@H]21: 2.659

## C15H25NO4S (±0.013 eV)

CC(C)(C)[C@@H]1OCSC[C@@H]1C(=O)NC1(C(=O)O)CCCC1: 0.000
CC(C)(C)[C@@H]1OCSC[C@H]1C(=O)NC1(C(=O)O)CCCC1: 0.208

## C10H9N3O (±0.03 eV)

CC(=O)Nc1ncnc2ccccc12: 0.000
CC(=O)Nc1nncc2ccccc12: 1.035
O=C(Cc1ccccc1)c1nnc[nH]1: 1.200
c1ccc(OCc2ncccn2)nc1: 1.273
O[C@@H](c1ccccc1)c1nccnn1: 2.169
Cc1cnc(/C=C\c2ccno2)cn1: 2.912

## C6H8OS (±0.008 eV)

C#CC/C(O)=C/SC: 0.000
C#CC/C(O)=C\SC: 0.180

## C10H11FO (±0.01 eV)

COC/C=C/c1cccc(F)c1: 0.000
COC/C=C\c1cccc(F)c1: 0.086

## C12H17N5O6S (±0.015 eV)

COc1nnoc1N(C(=O)N[C@@H]1CSCO1)[C@@H]1CO[C@@H](C(N)=O)C1: 0.000
COc1nnoc1N(C(=O)N[C@@H]1CSCO1)[C@H]1CO[C@@H](C(N)=O)C1: 0.011
COc1nnoc1N(C(=O)N[C@@H]1CSCO1)[C@H]1CO[C@H](C(N)=O)C1: 0.016
COc1nnoc1N(C(=O)N[C@@H]1CSCO1)[C@@H]1CO[C@H](C(N)=O)C1: 0.025

## C7H11F2NO (±0.009 eV)

C=C(CO/C=C/CN)C(F)F: 0.000
C=C(CO/C=C\CN)C(F)F: 0.031

## C11H21NO (±0.02 eV)

CC(C)[C@@H]1CCN(C(C)C)C(=O)C1: 0.000
CCN1CC[C@@H](C(C)(C)C)CC1=O: 0.001
CC[C@@H]1CCN(C(C)(C)C)C(=O)C1: 0.128